## Conformers of CS/C=C\C=C\F, computed (gas phase, atoms numbered as in the SMILES, hydrogens last, from a machine-learned potential, ±0.4 kJ/mol)

| conformer | shape | energy above the lowest (kJ/mol) |
| --- | --- | --- |
| 1 | C1-S2-C3-C4 -153°; C3-C4-C5-C6 -176° | 0.00 |
| 2 | C1-S2-C3-C4 180°; C3-C4-C5-C6 180° | 0.52 |
| 3 | C1-S2-C3-C4 -164°; C3-C4-C5-C6 -20° | 7.70 |
| 4 | C1-S2-C3-C4 62°; C3-C4-C5-C6 15° | 21.80 |

14
CS/C=C\C=C\F conformer 1, 0.00 kJ/mol
C -1.6038 2.2885 -1.0442
S -0.0809 1.6422 -0.3307
C -0.2245 -0.0274 -0.8248
C 0.3347 -1.0612 -0.1732
C 1.0556 -0.9585 1.0784
C 1.6514 -2.0151 1.6269
F 2.3016 -1.9247 2.7949
H -2.4741 1.8716 -0.5452
H -1.5866 3.3656 -0.8995
H -1.6424 2.0760 -2.1101
H -0.7558 -0.1959 -1.7531
H 0.2426 -2.0450 -0.6169
H 1.1046 -0.0043 1.5867
H 1.6777 -3.0118 1.2109

14
CS/C=C\C=C\F conformer 2, 0.52 kJ/mol
C 0.1031 0.1798 3.0318
S -0.3273 0.7775 1.3888
C 0.3224 -0.5305 0.4298
C 0.2625 -0.5928 -0.9111
C -0.3471 0.4145 -1.7541
C -0.3697 0.2961 -3.0801
F -0.9311 1.2317 -3.8579
H 1.1806 0.0826 3.1366
H -0.2568 0.9242 3.7368
H -0.3853 -0.7693 3.2368
H 0.7992 -1.3243 0.9893
H 0.7027 -1.4546 -1.3962
H -0.7954 1.2910 -1.3036
H 0.0423 -0.5260 -3.6469

14
CS/C=C\C=C\F conformer 3, 7.70 kJ/mol
C -0.0911 -2.6654 -0.6441
S -0.5153 -0.9167 -0.7253
C 0.8327 -0.2563 0.1563
C 0.9104 0.9785 0.6855
C -0.0912 2.0310 0.6884
C -1.1329 2.1331 -0.1375
F -1.9953 3.1547 -0.0079
H -0.1045 -3.0173 0.3837
H 0.8831 -2.8421 -1.0932
H -0.8470 -3.1970 -1.2158
H 1.6803 -0.9229 0.2519
H 1.8338 1.2161 1.1972
H 0.0218 2.8171 1.4239
H -1.3850 1.4871 -0.9631

14
CS/C=C\C=C\F conformer 4, 21.80 kJ/mol
C 1.4063 -0.3611 1.3869
S -0.3357 -0.2962 1.8653
C -0.9081 1.0338 0.8613
C -0.9248 1.1071 -0.4816
C -0.5559 0.1289 -1.4976
C -0.3660 -1.1781 -1.3188
F -0.0930 -1.9631 -2.3720
H 1.8956 0.5726 1.6475
H 1.5233 -0.5597 0.3245
H 1.8486 -1.1746 1.9570
H -1.2964 1.8756 1.4189
H -1.2814 2.0471 -0.8862
H -0.4819 0.4906 -2.5151
H -0.4305 -1.7229 -0.3901